**Calculated bond dissociation enthalpy by substituent (gas phase, 298.15 K, from a machine-learned potential, ±2 kJ/mol)**

substituent: molecule, product, bond dissociation enthalpy (kJ/mol)
nitrosooxy: CCCc1cccc(ON=O)c1, CCCc1cc[c]c(ON=O)c1 + [H], 478
acetamido: CCCc1cccc(NC(C)=O)c1, CCCc1cc[c]c(NC(C)=O)c1 + [H], 474
methoxy: CCCc1cccc(OC)c1, CCCc1cc[c]c(OC)c1 + [H], 472
cyclopropyl: CCCc1cccc(C2CC2)c1, CCCc1cc[c]c(C2CC2)c1 + [H], 470
diazomethyl: CCCc1cccc(C=[N+]=[N-])c1, CCCc1cc[c]c(C=[N+]=[N-])c1 + [H], 475
ethyl: CCCc1cccc(CC)c1, CCCc1cc[c]c(CC)c1 + [H], 472
hydroxymethyl: CCCc1cccc(CO)c1, CCCc1cc[c]c(CO)c1 + [H], 473
bromo: CCCc1cccc(Br)c1, CCCc1cc[c]c(Br)c1 + [H], 478
methylthio: CCCc1cccc(SC)c1, CCCc1cc[c]c(SC)c1 + [H], 470
oxiranyl: CCCc1cccc(C2CO2)c1, CCCc1cc[c]c(C2CO2)c1 + [H], 474
fluoro: CCCc1cccc(F)c1, CCCc1cc[c]c(F)c1 + [H], 483
acetoxy: CCCc1cccc(OC(C)=O)c1, CCCc1cc[c]c(OC(C)=O)c1 + [H], 479